# Computed conformers of C1CC[C@@H]2[C@@H](C1)CCS[C@H]1CCCC[C@H]21 (isolated molecules, atoms numbered as in the SMILES, hydrogens last, machine-learned potential, ±0.004 eV)

conformer: shape | relative energy (eV)
1: C15 on C4 equatorial; C7 on C5 equatorial; S9 on C10 equatorial; C4 on C15 equatorial | 0.000
2: differs in other angles | 0.148
3: differs in other angles | 0.200
4: differs in other angles | 0.313